Distorted molecules, calculated positions (Å) and forces (eV/Å, ±0.009). Atoms in the order of the SMILES, hydrogens last

## N#Cc1ccc(-c2cc(C=O)[nH]n2)cc1

Energy above the relaxed shape: 6.08 eV

atom	x (Å)	y (Å)	z (Å)	Fx (eV/Å)	Fy (eV/Å)	Fz (eV/Å)
N1	-4.12	-3.54	-2.42	4.37	3.17	3.46
C2	-3.27	-2.92	-1.78	-6.00	-4.61	-4.58
C3	-2.28	-2.20	-1.20	3.47	6.26	-0.64
C4	-1.75	-0.94	-1.84	-2.29	-0.42	-3.53
C5	-0.79	-0.04	-1.32	-3.45	-5.85	2.12
C6	-0.42	-0.45	-0.03	0.61	2.52	-2.49
C7	0.56	0.43	0.51	4.39	2.93	4.23
C8	1.21	1.75	0.07	-1.62	-3.76	-1.79
C9	2.19	1.97	0.95	-0.36	0.53	5.07
C10	2.96	3.17	1.19	2.11	0.60	-4.64
O11	3.81	3.37	2.00	0.48	-0.26	3.06
N12	2.01	1.10	2.11	-8.27	2.19	-15.93
N13	1.17	0.18	1.76	-2.75	-2.01	-0.93
C14	-0.93	-1.60	0.57	11.12	10.16	5.59
C15	-1.72	-2.31	0.07	-12.26	-13.99	-4.49
H16	-2.19	-0.63	-2.95	1.06	-1.15	2.90
H17	-0.55	0.77	-1.88	1.13	2.54	-1.25
H18	1.18	2.16	-0.93	-0.32	0.18	0.55
H19	3.18	3.79	0.26	-1.55	-0.09	0.35
H20	2.53	1.11	2.76	8.69	-0.46	11.62
H21	-0.34	-1.76	1.41	0.20	-0.91	2.16
H22	-2.13	-3.32	0.60	1.26	2.41	-0.84

## CN(C)BCCC(=O)O

Energy above the relaxed shape: 3.96 eV

atom	x (Å)	y (Å)	z (Å)	Fx (eV/Å)	Fy (eV/Å)	Fz (eV/Å)
C1	-1.73	0.18	-1.18	3.09	7.69	-0.28
N2	-0.22	0.32	-1.54	-5.54	-1.49	2.54
C3	-0.04	1.33	-2.53	5.63	1.85	2.93
B4	0.53	-0.48	-0.69	3.94	1.61	-1.98
C5	0.34	-1.44	0.53	-1.80	-4.36	-5.85
C6	1.05	-1.11	1.68	-5.21	-0.50	5.78
C7	0.23	0.09	2.24	3.56	2.83	2.83
O8	-0.65	0.78	1.83	0.11	-1.36	0.02
O9	1.05	0.63	3.45	-2.74	0.00	-1.90
H10	-1.92	-0.34	-0.36	-0.39	-2.66	3.30
H11	-2.32	-0.06	-1.97	-1.56	-0.66	-2.41
H12	-1.99	1.37	-0.78	0.21	-3.17	-1.34
H13	1.16	1.21	-2.64	-2.34	1.06	-0.18
H14	-0.39	1.01	-3.42	-1.73	-0.56	-2.97
H15	-0.28	2.49	-2.26	0.27	-3.03	-0.35
H16	1.73	-0.30	-1.07	-0.57	-0.35	0.73
H17	0.81	-2.49	0.10	-1.32	2.25	0.81
H18	-0.73	-1.60	0.65	0.19	-0.40	0.52
H19	1.96	-0.80	1.48	4.54	1.33	-0.27
H20	0.93	-1.91	2.52	0.81	1.38	-1.49
H21	0.56	1.47	3.69	0.83	-1.48	-0.43

## COC(=O)CNC(=O)CBr

Energy above the relaxed shape: 1.39 eV

atom	x (Å)	y (Å)	z (Å)	Fx (eV/Å)	Fy (eV/Å)	Fz (eV/Å)
C1	-1.42	2.75	-2.00	-4.90	2.50	-1.57
O2	-0.54	2.30	-1.15	4.54	-1.76	3.94
C3	-0.64	1.08	-0.70	-2.33	-5.53	-1.53
O4	-1.55	0.23	-1.08	3.39	3.84	1.64
C5	0.53	0.55	0.20	-0.68	2.39	-0.50
N6	0.44	-0.84	0.48	-1.45	0.02	-0.96
C7	1.29	-1.42	1.34	-3.61	-1.85	-1.73
O8	2.13	-0.81	1.86	3.44	1.27	2.08
C9	0.99	-2.92	1.61	3.46	1.42	3.66
Br10	-0.45	-3.76	0.93	-2.06	-1.12	-1.39
H11	-1.41	2.21	-2.93	0.02	-0.30	-0.78
H12	-2.43	2.64	-1.53	0.37	0.07	-0.81
H13	-1.26	3.83	-2.13	0.14	-0.54	-0.23
H14	1.48	0.83	-0.26	0.08	-0.21	-0.40
H15	0.53	1.21	1.07	-0.11	-0.33	0.44
H16	-0.41	-1.29	0.17	0.22	-0.05	-0.07
H17	1.95	-3.44	1.43	-0.70	0.04	-0.22
H18	0.88	-2.97	2.75	0.19	0.14	-1.58

## CO[C@](O)([SiH3])CCC(=O)O

Energy above the relaxed shape: 3.37 eV

atom	x (Å)	y (Å)	z (Å)	Fx (eV/Å)	Fy (eV/Å)	Fz (eV/Å)
C1	-2.45	-0.46	-1.80	-0.12	0.87	3.31
O2	-1.89	-0.06	-0.43	-0.70	-0.59	-1.04
C3	-0.47	-0.23	-0.26	-3.10	-3.00	1.82
O4	0.14	0.43	-1.18	3.61	8.18	-1.41
Si5	-0.02	-2.01	-0.80	1.06	-0.90	4.23
C6	-0.21	0.18	1.19	2.32	0.15	-1.56
C7	1.42	0.37	1.46	-7.45	-2.01	0.51
C8	1.78	1.63	1.07	1.53	8.58	-0.84
O9	1.17	2.68	0.55	2.44	-5.41	1.71
O10	3.07	1.81	1.58	-0.76	3.88	-2.91
H11	-2.51	-1.60	-1.81	0.22	1.65	-0.66
H12	-3.44	0.00	-1.62	0.19	-0.73	-0.71
H13	-1.93	0.15	-2.56	0.03	-1.05	0.00
H14	0.22	1.51	-0.77	-0.18	-3.82	-2.04
H15	-0.06	-2.34	-2.14	-0.04	-0.20	-1.92
H16	1.35	-2.35	-0.14	-0.70	0.40	-0.86
H17	-0.85	-2.91	0.05	-0.19	-0.02	-0.47
H18	-0.57	-0.64	1.75	-0.46	-0.36	1.16
H19	-0.71	1.15	1.37	0.10	-0.62	0.13
H20	1.45	0.28	2.51	0.74	0.02	1.22
H21	1.95	-0.36	1.01	1.62	-2.17	-1.26
H22	3.26	2.77	1.17	-0.15	-2.84	1.59

## COC(=O)/C=C/C=C/[S@](C)=O

Energy above the relaxed shape: 0.58 eV

atom	x (Å)	y (Å)	z (Å)	Fx (eV/Å)	Fy (eV/Å)	Fz (eV/Å)
C1	1.51	-2.45	3.99	0.06	-0.18	-0.13
O2	0.85	-1.39	3.29	-0.25	1.19	2.11
C3	0.70	-1.49	2.02	3.02	-7.25	-3.93
O4	1.14	-2.58	1.40	-1.79	4.27	2.23
C5	0.05	-0.45	1.32	-0.87	1.76	0.17
C6	-0.16	-0.46	0.00	0.04	-0.16	-0.21
C7	-0.82	0.63	-0.70	0.01	0.00	0.11
C8	-1.01	0.63	-2.02	0.01	-0.01	-0.02
S9	-1.89	1.97	-2.78	0.01	-0.01	0.00
C10	-0.52	2.53	-3.81	0.01	-0.02	-0.01
O11	-2.09	3.00	-1.73	0.00	0.01	0.01
H12	0.96	-3.38	3.87	-0.01	0.04	-0.07
H13	2.52	-2.59	3.62	-0.04	0.03	-0.07
H14	1.52	-2.15	5.03	-0.04	0.07	-0.06
H15	-0.26	0.37	1.95	-0.16	0.25	-0.19
H16	0.18	-1.32	-0.57	0.01	0.00	0.04
H17	-1.17	1.48	-0.13	0.00	0.01	0.00
H18	-0.72	-0.19	-2.68	0.00	-0.01	0.00
H19	-0.89	3.38	-4.37	-0.01	0.01	0.00
H20	-0.23	1.73	-4.48	0.00	0.01	0.01
H21	0.30	2.82	-3.16	0.00	0.00	0.00

## COc1ccc(CSC(=O)CC#N)cc1

Energy above the relaxed shape: 0.94 eV

atom	x (Å)	y (Å)	z (Å)	Fx (eV/Å)	Fy (eV/Å)	Fz (eV/Å)
C1	-3.28	-3.07	1.58	0.05	-0.02	0.01
O2	-2.20	-2.31	2.08	-0.02	-0.01	-0.01
C3	-1.31	-1.83	1.17	0.00	0.01	0.02
C4	-0.25	-1.08	1.69	-0.01	-0.01	0.03
C5	0.70	-0.55	0.85	0.01	0.01	-0.03
C6	0.62	-0.74	-0.53	-0.03	-0.02	0.02
C7	1.64	-0.14	-1.45	0.05	0.04	0.08
S8	1.16	1.49	-2.09	-0.03	0.32	-0.10
C9	1.76	2.52	-0.79	0.30	-0.82	1.29
O10	2.40	2.13	0.15	0.66	-1.01	0.26
C11	1.37	3.93	-0.76	-1.28	1.08	-7.10
C12	2.31	4.90	-0.40	1.11	0.62	1.59
N13	3.08	5.65	0.03	0.14	0.24	-0.24
C14	-0.43	-1.48	-1.04	0.00	0.01	0.02
C15	-1.40	-2.03	-0.20	0.00	0.00	-0.03
H16	-2.93	-3.97	1.06	-0.01	0.01	0.01
H17	-3.87	-3.37	2.44	0.00	0.00	0.01
H18	-3.90	-2.48	0.90	-0.02	0.01	-0.01
H19	-0.20	-0.94	2.76	0.00	0.00	-0.02
H20	1.52	0.03	1.26	0.01	0.01	0.01
H21	2.60	0.01	-0.95	-0.01	-0.01	-0.01
H22	1.79	-0.75	-2.34	0.00	0.03	-0.01
H23	1.18	4.20	-2.02	0.40	-0.62	3.09
H24	0.38	4.10	-0.46	-1.32	0.13	1.13
H25	-0.51	-1.65	-2.11	0.00	0.00	-0.01
H26	-2.21	-2.61	-0.63	0.00	0.00	0.00

## O[C@@H](CC(F)(F)F)[C@H](O)CF

Energy above the relaxed shape: 5.57 eV

atom	x (Å)	y (Å)	z (Å)	Fx (eV/Å)	Fy (eV/Å)	Fz (eV/Å)
O1	-1.79	-0.36	0.13	22.44	-4.36	26.67
C2	-0.38	-0.07	-0.16	0.52	-6.69	-0.91
C3	-0.12	1.28	-0.26	4.14	4.91	-5.93
C4	-0.68	1.96	-1.64	-1.67	1.05	6.88
F5	-0.07	1.51	-2.59	2.21	-1.74	-4.73
F6	-1.99	1.78	-1.74	-0.78	-0.54	-0.60
F7	-0.54	3.30	-1.58	0.52	-0.04	-0.09
C8	0.64	-0.73	0.94	-1.69	4.42	-2.50
O9	1.95	-0.46	0.50	0.75	-1.52	2.05
C10	0.39	-2.10	1.02	-1.24	-5.91	-1.32
F11	1.19	-2.70	1.97	1.60	-0.21	0.72
H12	-2.22	-0.27	-0.42	-20.06	4.29	-26.49
H13	0.06	-0.69	-1.11	-1.61	1.47	1.58
H14	1.06	1.50	-0.49	-2.68	-0.78	1.11
H15	-0.45	1.87	0.49	-1.08	1.79	2.80
H16	0.42	-0.17	1.82	-0.06	0.03	1.18
H17	2.42	-1.01	1.21	-0.12	1.31	-1.81
H18	-0.57	-2.39	1.42	-0.86	0.57	-0.60
H19	0.57	-2.75	0.01	-0.34	1.93	2.01

## C=C(C)c1cccc(/C=C\CN)c1

Energy above the relaxed shape: 11.52 eV

atom	x (Å)	y (Å)	z (Å)	Fx (eV/Å)	Fy (eV/Å)	Fz (eV/Å)
C1	0.76	-2.96	2.06	11.11	5.99	11.63
C2	0.09	-2.92	1.10	-10.06	-0.15	-13.30
C3	-0.65	-4.12	0.62	1.76	-2.61	5.90
C4	-0.21	-1.77	0.21	-5.47	-2.07	-0.17
C5	-1.46	-1.37	-0.53	-1.03	-14.24	6.28
C6	-1.77	-0.45	-1.30	3.55	5.34	-1.34
C7	-0.65	0.50	-1.30	-6.41	5.79	-7.31
C8	0.46	0.50	-0.70	3.37	-3.71	5.61
C9	1.48	1.51	-0.51	-2.37	4.96	-2.33
C10	1.22	2.99	-0.73	8.40	-10.56	1.27
C11	0.16	3.71	-0.54	-10.67	-2.26	-3.18
N12	0.14	4.86	0.12	2.90	3.25	4.77
C13	0.51	-0.78	0.13	12.73	8.02	-0.01
H14	1.02	-3.74	2.63	0.52	-3.01	1.84
H15	1.54	-1.91	2.48	-2.73	-3.02	-1.40
H16	-1.66	-4.17	0.83	-2.34	0.60	0.19
H17	-0.47	-4.54	-0.25	0.96	-0.83	-4.52
H18	-0.29	-5.02	1.30	-0.50	1.58	-0.94
H19	-2.15	-2.52	-0.36	0.96	3.86	-0.84
H20	-2.67	-0.31	-1.72	-2.63	0.59	-1.69
H21	-0.82	1.47	-2.07	0.22	-2.51	1.97
H22	2.50	1.23	-0.65	0.80	-0.32	0.12
H23	2.17	3.38	-0.74	1.94	1.73	-0.15
H24	-0.28	3.74	-1.60	0.29	1.18	0.59
H25	-0.66	2.90	-0.28	0.67	1.16	0.47
H26	-0.68	5.32	0.27	-2.86	1.17	-1.11
H27	0.30	4.73	1.15	0.87	-0.32	-1.37
H28	1.88	-0.90	0.62	-3.97	0.38	-0.98